Enthalpies of homolysis, computed (gas phase, 298.15 K, some bonds left out, from a machine-learned potential, ±2 kJ/mol):

**CSCS(=O)(=O)NCC(C)C**

| bond | radicals formed | enthalpy of homolysis (kJ/mol) |
| --- | --- | --- |
| C-S | [CH2]SC + CC(C)CN[S](=O)=O | 279.1 |
| N-S | CSC[S](=O)=O + CC(C)C[NH] | 314.9 |
| C-S | C[S] + [CH2]S(=O)(=O)NCC(C)C | 316.9 |
| C-S | methyl radical, [CH3] + CC(C)CNS(=O)(=O)C[S] | 318.8 |
| C-C | [CH2]NS(=O)(=O)CSC + isopropyl radical, C[CH]C | 350.9 |
| C-C | C[CH]CNS(=O)(=O)CSC + methyl radical, [CH3] | 372.6 |
| C-N | CSCS([NH])(=O)=O + [CH2]C(C)C | 387.6 |
| C-H | CS[CH]S(=O)(=O)NCC(C)C + hydrogen atom, [H] | 392.0 |
| C-H | CSCS(=O)(=O)N[CH]C(C)C + hydrogen atom, [H] | 396.2 |
| C-H | [CH2]SCS(=O)(=O)NCC(C)C + hydrogen atom, [H] | 400.1 |
| C-H | CSCS(=O)(=O)NC[C](C)C + hydrogen atom, [H] | 408.6 |
| N-H | CSCS(=O)(=O)[N]CC(C)C + hydrogen atom, [H] | 421.9 |
| C-H | [CH2]C(C)CNS(=O)(=O)CSC + hydrogen atom, [H] | 424.7 |

**NC(=O)C1CCCC([N+](=O)[O-])C1**

| bond | radicals formed | enthalpy of homolysis (kJ/mol) |
| --- | --- | --- |
| C-N | NC(=O)C1C[CH]CCC1 + O=[N+][O-] | 263.3 |
| C-C | N[C]=O + O=[N+]([O-])C1C[CH]CCC1 | 360.9 |
| C-H | NC(=O)[C]1CCCC([N+](=O)[O-])C1 + hydrogen atom, [H] | 385.5 |
| C-H | NC(=O)C1CCC[C]([N+](=O)[O-])C1 + hydrogen atom, [H] | 390.2 |
| C-H | NC(=O)C1C[CH]CC([N+](=O)[O-])C1 + hydrogen atom, [H] | 415.6 |
| C-N | amino radical, [NH2] + O=[C]C1CCCC([N+](=O)[O-])C1 | 416.5 |
| C-H | NC(=O)C1CC[CH]C([N+](=O)[O-])C1 + hydrogen atom, [H] | 416.8 |
| C-H | NC(=O)C1[CH]CCC([N+](=O)[O-])C1 + hydrogen atom, [H] | 417.8 |
| C-H | NC(=O)C1[CH]C([N+](=O)[O-])CCC1 + hydrogen atom, [H] | 420.0 |
| N-H | [NH]C(=O)C1CCCC([N+](=O)[O-])C1 + hydrogen atom, [H] | 472.2 |

**CC(C)C1CC(C(N)=O)C(=O)O1**

| bond | radicals formed | enthalpy of homolysis (kJ/mol) |
| --- | --- | --- |
| C-C | CC(C)C1C[CH]C(=O)O1 + N[C]=O | 353.7 |
| C-C | isopropyl radical, C[CH]C + NC(=O)C1C[CH]OC1=O | 373.4 |
| C-C | methyl radical, [CH3] + C[CH]C1CC(C(N)=O)C(=O)O1 | 374.9 |
| C-H | CC(C)C1C[C](C(N)=O)C(=O)O1 + hydrogen atom, [H] | 375.1 |
| C-H | CC(C)[C]1CC(C(N)=O)C(=O)O1 + hydrogen atom, [H] | 405.9 |
| C-H | C[C](C)C1CC(C(N)=O)C(=O)O1 + hydrogen atom, [H] | 410.6 |
| C-H | CC(C)C1[CH]C(C(N)=O)C(=O)O1 + hydrogen atom, [H] | 416.1 |
| C-H | [CH2]C(C)C1CC(C(N)=O)C(=O)O1 + hydrogen atom, [H] | 427.3 |
| C-N | CC(C)C1CC([C]=O)C(=O)O1 + amino radical, [NH2] | 436.5 |
| N-H | CC(C)C1CC(C([NH])=O)C(=O)O1 + hydrogen atom, [H] | 480.5 |

**CCC=Cc1cccc(F)c1**

| bond | radicals formed | enthalpy of homolysis (kJ/mol) |
| --- | --- | --- |
| C-C | methyl radical, [CH3] + [CH2]C=Cc1cccc(F)c1 | 295.5 |
| C-H | C[CH]C=Cc1cccc(F)c1 + hydrogen atom, [H] | 333.7 |
| C-C | ethyl radical, [CH2]C + [CH]=Cc1cccc(F)c1 | 421.2 |
| C-H | [CH2]CC=Cc1cccc(F)c1 + hydrogen atom, [H] | 426.7 |
| C-H | CCC=[C]c1cccc(F)c1 + hydrogen atom, [H] | 436.1 |
| C-H | CC[C]=Cc1cccc(F)c1 + hydrogen atom, [H] | 450.9 |
| C-H | CCC=Cc1c[c]cc(F)c1 + hydrogen atom, [H] | 472.6 |
| C-H | CCC=Cc1[c]ccc(F)c1 + hydrogen atom, [H] | 473.2 |
| C-H | CCC=Cc1[c]c(F)ccc1 + hydrogen atom, [H] | 479.5 |
| C-H | CCC=Cc1cc[c]c(F)c1 + hydrogen atom, [H] | 483.3 |
| C-C | [CH]=CCC + Fc1c[c]ccc1 | 490.8 |
| C-F | CCC=Cc1c[c]ccc1 + fluorine atom, [F] | 529.7 |

**CC(C)c1nccnc1C(=O)c1nnc[nH]1**

| bond | radicals formed | enthalpy of homolysis (kJ/mol) |
| --- | --- | --- |
| C-H | C[C](C)c1nccnc1C(=O)c1nnc[nH]1 + hydrogen atom, [H] | 368.0 |
| C-C | CC(C)c1[c]nccn1 + O=[C]c1nnc[nH]1 | 388.8 |
| C-C | isopropyl radical, C[CH]C + O=C(c1[c]nccn1)c1nnc[nH]1 | 413.7 |
| C-H | [CH2]C(C)c1nccnc1C(=O)c1nnc[nH]1 + hydrogen atom, [H] | 429.0 |
| C-C | CC(C)c1nccnc1[C]=O + [c]1nnc[nH]1 | 441.8 |
| C-H | CC(C)c1n[c]cnc1C(=O)c1nnc[nH]1 + hydrogen atom, [H] | 448.3 |
| N-H | CC(C)c1nccnc1C(=O)C1=NN=C[N]1 + hydrogen atom, [H] | 451.3 |
| C-H | CC(C)c1nc[c]nc1C(=O)c1nnc[nH]1 + hydrogen atom, [H] | 452.8 |
| C-H | CC(C)c1nccnc1C(=O)c1nn[c][nH]1 + hydrogen atom, [H] | 499.4 |

**CN(C)C(C)(C)CN**

| bond | radicals formed | enthalpy of homolysis (kJ/mol) |
| --- | --- | --- |
| C-C | C[C](C)N(C)C + [CH2]N | 308.6 |
| C-N | C[N]C + C[C](C)CN | 316.5 |
| C-N | methyl radical, [CH3] + C[N]C(C)(C)CN | 317.2 |
| C-C | C[C](CN)N(C)C + methyl radical, [CH3] | 339.8 |
| C-N | [CH2]C(C)(C)N(C)C + amino radical, [NH2] | 361.1 |
| C-H | CN(C)C(C)(C)[CH]N + hydrogen atom, [H] | 377.6 |
| C-H | [CH2]N(C)C(C)(C)CN + hydrogen atom, [H] | 381.9 |
| N-H | CN(C)C(C)(C)C[NH] + hydrogen atom, [H] | 416.7 |
| C-H | [CH2]C(C)(CN)N(C)C + hydrogen atom, [H] | 426.0 |

**C=Cc1nc(F)cs1**

| bond | radicals formed | enthalpy of homolysis (kJ/mol) |
| --- | --- | --- |
| C-H | C=[C]c1nc(F)cs1 + hydrogen atom, [H] | 432.4 |
| C-H | [CH]=Cc1nc(F)cs1 + hydrogen atom, [H] | 467.0 |
| C-C | vinyl radical, [CH]=C + Fc1cs[c]n1 | 495.2 |
| C-H | C=Cc1nc(F)[c]s1 + hydrogen atom, [H] | 504.5 |
| C-F | C=Cc1n[c]cs1 + fluorine atom, [F] | 532.6 |

**CC(CCN(C)C)N=[N+]=[N-]**

| bond | radicals formed | enthalpy of homolysis (kJ/mol) |
| --- | --- | --- |
| C-N | C[CH]CCN(C)C + [N]=[N+]=[N-] | 311.9 |
| C-N | C[N]CCC(C)N=[N+]=[N-] + methyl radical, [CH3] | 327.1 |
| C-N | [CH2]CC(C)N=[N+]=[N-] + C[N]C | 337.1 |
| C-C | C[CH]N=[N+]=[N-] + [CH2]CN(C)C | 343.4 |
| C-C | [CH2]C(C)N=[N+]=[N-] + [CH2]N(C)C | 349.4 |
| C-C | methyl radical, [CH3] + CN(C)CC[CH]N=[N+]=[N-] | 350.9 |
| C-H | C[C](CCN(C)C)N=[N+]=[N-] + hydrogen atom, [H] | 380.5 |
| C-H | CC(C[CH]N(C)C)N=[N+]=[N-] + hydrogen atom, [H] | 385.2 |
| C-H | [CH2]N(C)CCC(C)N=[N+]=[N-] + hydrogen atom, [H] | 392.6 |
| C-H | CC([CH]CN(C)C)N=[N+]=[N-] + hydrogen atom, [H] | 415.2 |
| C-H | [CH2]C(CCN(C)C)N=[N+]=[N-] + hydrogen atom, [H] | 429.8 |